## Acidities, calculated (isolated molecules, 298.15 K, from a machine-learned potential, ±0.019 eV)

### O=C(Nc1ccc2ccccc2c1)C1CCCCNC1

ion formed,atom,deprotonation enthalpy (eV)
O=C([N-]c1ccc2ccccc2c1)C1CCCCNC1,N,14.807
O=C(Nc1ccc2ccccc2c1)[C-]1CCCCNC1,C,15.655
O=C(Nc1ccc2ccccc2c1)C1CCCC[N-]C1,N,16.453

### SC1CCCCO1

ion formed,atom,deprotonation enthalpy (eV)
[S-]C1CCCCO1,S,15.136

### NCN

ion formed,atom,deprotonation enthalpy (eV)
[NH-]CN,N,17.003